Geometry (calculated, isolated molecules, Å, at the energy minimum)

17
C4H9BrO2S
H 0.0149 -1.6063 -1.8123
C 0.5474 -0.7093 -1.5221
H -0.7822 2.5280 0.0362
H 0.9105 -0.7102 2.4616
H 1.8846 0.4954 0.1692
H -2.3623 2.3647 -0.7635
S -1.5636 0.2564 -0.1199
H 0.3578 0.1041 -2.2122
H -0.8832 1.9973 -1.6601
O 0.9695 0.7105 0.3958
C 0.1006 -1.3140 2.0583
O 0.2448 -1.4842 0.6513
C -1.3579 1.9555 -0.6827
H -0.8533 -0.8472 2.3000
C 0.1791 -0.3187 -0.1024
Br 2.4529 -1.1081 -1.6742
H 0.1404 -2.3139 2.4768

Structure: CO[C@@](O)(CBr)SC

26
C10H10BrF3O2
H -1.5404 -1.6552 -1.2003
Br -0.2221 -2.6697 3.6922
C -0.6226 -1.1931 1.2564
C -0.0992 -0.0915 0.3477
C 0.9597 1.8982 -1.2782
H -0.3749 3.2320 -0.2604
H 1.2268 -1.4225 -0.6844
C 0.4251 -1.4358 2.3385
H 2.1817 0.3508 -2.1260
C 1.4170 0.5902 -1.4020
F 2.7713 2.7376 -2.5220
C 0.8875 -0.4004 -0.5876
F 1.4302 4.1758 -1.6403
H -1.3180 1.4541 1.1871
H 1.3181 -1.8790 1.9120
F 0.8023 3.0168 -3.3397
C 1.4945 2.9602 -2.1921
O -0.7512 -2.4109 0.5736
O -1.8332 -0.7598 1.7999
H -2.7345 -2.2421 -0.0235
H 0.6566 -0.5103 2.8536
C -0.5508 1.2194 0.4655
C -1.7453 -2.4138 -0.4429
H -2.0505 -1.3667 2.5186
H -1.7040 -3.3986 -0.8963
C -0.0240 2.2144 -0.3496

Structure: CO[C@@](O)(CBr)c1ccc(C(F)(F)F)cc1